## Conformers (computed, isolated molecules, atoms numbered as in the SMILES, hydrogens last, ±0.004 eV)

### C=C(C)C/C=C\c1ccc(OC)cc1

| conformer | shape | energy above the lowest (eV) |
| --- | --- | --- |
| 1 | C1-C2-C4-C5 6°; C2-C4-C5-C6 -103°; C5-C6-C7-C8 -144°; C9-C10-O11-C12 -180° | 0.000 |
| 2 | C1-C2-C4-C5 -9°; C2-C4-C5-C6 104°; C5-C6-C7-C8 143°; C9-C10-O11-C12 180° | 0.000 |
| 3 | C1-C2-C4-C5 6°; C2-C4-C5-C6 -103°; C5-C6-C7-C8 37°; C9-C10-O11-C12 180° | 0.002 |
| 4 | C1-C2-C4-C5 111°; C2-C4-C5-C6 130°; C5-C6-C7-C8 42°; C9-C10-O11-C12 0° | 0.041 |
| 5 | C1-C2-C4-C5 112°; C2-C4-C5-C6 132°; C5-C6-C7-C8 40°; C9-C10-O11-C12 180° | 0.042 |

### C=C[C@@H](O/C=C\CO)c1ccc(Cl)cc1

| conformer | shape | energy above the lowest (eV) |
| --- | --- | --- |
| 1 | C1-C2-C3-O4 -1°; C2-C3-O4-C5 -170°; C3-O4-C5-C6 -132°; C5-C6-C7-O8 112°; C6-C7-O8-H24 -57° | 0.000 |
| 2 | C1-C2-C3-O4 121°; C2-C3-O4-C5 -69°; C3-O4-C5-C6 172°; C5-C6-C7-O8 -122°; C6-C7-O8-H24 54° | 0.037 |
| 3 | C1-C2-C3-O4 123°; C2-C3-O4-C5 -172°; C3-O4-C5-C6 173°; C5-C6-C7-O8 -123°; C6-C7-O8-H24 57° | 0.041 |
| 4 | C1-C2-C3-O4 124°; C2-C3-O4-C5 -168°; C3-O4-C5-C6 -157°; C5-C6-C7-O8 89°; C6-C7-O8-H24 54° | 0.049 |

### NS(=O)(=O)[C@@H]1CNCN(CC[C@@H]2CCc3ccccc3O2)C1

| conformer | shape | energy above the lowest (eV) |
| --- | --- | --- |
| 1 | H23-N1-S2-O3 126°; N1-S2-C5-C6 -175°; C8-N9-C10-C11 175°; N9-C10-C11-C12 -48°; C10-C11-C12-C13 -63°; S2 on C5 equatorial; C10 on N9 equatorial | 0.000 |
| 2 | H23-N1-S2-O3 3°; N1-S2-C5-C6 63°; C8-N9-C10-C11 -163°; N9-C10-C11-C12 58°; C10-C11-C12-C13 -179°; S2 on C5 equatorial; C10 on N9 axial | 0.038 |
| 3 | H23-N1-S2-O3 127°; N1-S2-C5-C6 -176°; C8-N9-C10-C11 -67°; N9-C10-C11-C12 -50°; C10-C11-C12-C13 -60°; S2 on C5 equatorial; C10 on N9 axial | 0.081 |
| 4 | H23-N1-S2-O3 128°; N1-S2-C5-C6 -175°; C8-N9-C10-C11 -78°; N9-C10-C11-C12 -178°; C10-C11-C12-C13 180°; S2 on C5 equatorial; C10 on N9 axial | 0.082 |
| 5 | H23-N1-S2-O3 131°; N1-S2-C5-C6 -61°; C8-N9-C10-C11 -165°; N9-C10-C11-C12 60°; C10-C11-C12-C13 -87°; S2 on C5 equatorial; C10 on N9 axial | 0.106 |

### NS(=O)(=O)[C@@H]1CNCN(CC[C@H]2CCc3ccccc3O2)C1

| conformer | shape | energy above the lowest (eV) |
| --- | --- | --- |
| 1 | H23-N1-S2-O3 129°; N1-S2-C5-C6 61°; C8-N9-C10-C11 162°; N9-C10-C11-C12 -60°; C10-C11-C12-C13 179°; S2 on C5 equatorial; C10 on N9 equatorial | 0.000 |
| 2 | H23-N1-S2-O3 6°; N1-S2-C5-C6 -78°; C8-N9-C10-C11 -67°; N9-C10-C11-C12 -48°; C10-C11-C12-C13 -42°; S2 on C5 axial; C10 on N9 equatorial; hydrogen bond N7-H···O4 2.29 Å | 0.031 |
| 3 | H23-N1-S2-O3 3°; N1-S2-C5-C6 60°; C8-N9-C10-C11 69°; N9-C10-C11-C12 168°; C10-C11-C12-C13 173°; S2 on C5 equatorial; C10 on N9 equatorial | 0.089 |
| 4 | H23-N1-S2-O3 129°; N1-S2-C5-C6 62°; C8-N9-C10-C11 -76°; N9-C10-C11-C12 176°; C10-C11-C12-C13 176°; S2 on C5 equatorial; C10 on N9 axial | 0.100 |
| 5 | H23-N1-S2-O3 129°; N1-S2-C5-C6 -61°; C8-N9-C10-C11 -170°; N9-C10-C11-C12 174°; C10-C11-C12-C13 178°; S2 on C5 equatorial; C10 on N9 axial | 0.104 |